Computed conformers of NCc1c(/C=N/O)ccc(CCOCNC2CCCCC2)c1N (gas phase, atoms numbered as in the SMILES, hydrogens last, from a machine-learned potential, ±0.1 kcal/mol):

conformer: shape | ΔE (kcal/mol)
1: H24-N1-C2-C3 -62°; N1-C2-C3-C4 113°; C3-C4-C5-N6 164°; C5-N6-O7-H29 179°; C9-C10-C11-C12 -91°; N15 on C16 equatorial; hydrogen bond N23-H···O13 2.26 Å; hydrogen bond N23-H···N1 2.19 Å | 0.00
2: H24-N1-C2-C3 -67°; N1-C2-C3-C4 93°; C3-C4-C5-N6 -25°; C5-N6-O7-H29 179°; C9-C10-C11-C12 94°; N15 on C16 equatorial | 0.88
3: H24-N1-C2-C3 -178°; N1-C2-C3-C4 114°; C3-C4-C5-N6 -161°; C5-N6-O7-H29 -180°; C9-C10-C11-C12 -98°; hydrogen bond N23-H···N1 2.14 Å | 4.31
4: H24-N1-C2-C3 -169°; N1-C2-C3-C4 -91°; C3-C4-C5-N6 -155°; C5-N6-O7-H29 -178°; C9-C10-C11-C12 -94°; N15 on C16 equatorial; hydrogen bond N23-H···O13 2.10 Å | 4.53
5: H24-N1-C2-C3 67°; N1-C2-C3-C4 -93°; C3-C4-C5-N6 25°; C5-N6-O7-H29 -179°; C9-C10-C11-C12 5°; N15 on C16 equatorial | 7.87